Relaxed molecules, computed positions (Å). Atoms in the order of the SMILES, hydrogens last

# CC(C)(C)[C@H]1CC[C@@H]1C=O

Double bond: C9=O10

Angles: C1–C2–C3 109°, C1–C2–C4 110°, C1–C2–C5 109°, C3–C2–C4 109°, C3–C2–C5 112°, C4–C2–C5 108°, C2–C5–C6 122°, C2–C5–C8 121°, C6–C5–C8 89°, C5–C6–C7 88°, C6–C7–C8 89°, C5–C8–C7 87°, C5–C8–C9 117°, C7–C8–C9 117°, C8–C9–O10 126°

| atom | x (Å) | y (Å) | z (Å) |
| --- | --- | --- | --- |
| C1 | 1.21 | 0.64 | 1.57 |
| C2 | 0.04 | 0.89 | 0.63 |
| C3 | 0.46 | 1.90 | -0.44 |
| C4 | -1.15 | 1.46 | 1.41 |
| C5 | -0.39 | -0.44 | 0.02 |
| C6 | -1.51 | -0.53 | -1.04 |
| C7 | -0.74 | -1.72 | -1.66 |
| C8 | 0.54 | -1.21 | -0.95 |
| C9 | 1.43 | -2.24 | -0.35 |
| O10 | 2.63 | -2.30 | -0.49 |
| H11 | 0.94 | -0.06 | 2.35 |
| H12 | 2.07 | 0.24 | 1.03 |
| H13 | 1.53 | 1.57 | 2.05 |
| H14 | 0.72 | 2.85 | 0.03 |
| H15 | -0.35 | 2.10 | -1.15 |
| H16 | 1.33 | 1.56 | -1.00 |
| H17 | -1.46 | 0.76 | 2.19 |
| H18 | -2.00 | 1.64 | 0.76 |
| H19 | -0.87 | 2.40 | 1.89 |
| H20 | -0.65 | -1.12 | 0.84 |
| H21 | -1.50 | 0.33 | -1.71 |
| H22 | -2.53 | -0.71 | -0.70 |
| H23 | -0.71 | -1.80 | -2.74 |
| H24 | -1.07 | -2.67 | -1.24 |
| H25 | 1.12 | -0.54 | -1.59 |
| H26 | 0.91 | -3.00 | 0.27 |

# CS(=O)(=O)[C@H](N)CC(=O)O

Double bonds: S2=O3, S2=O4, C8=O9

Angles: C1–S2–O3 107°, C1–S2–O4 109°, C1–S2–C5 108°, O3–S2–O4 120°, O3–S2–C5 106°, O4–S2–C5 107°, S2–C5–N6 107°, S2–C5–C7 112°, N6–C5–C7 110°, C5–C7–C8 114°, C7–C8–O9 126°, C7–C8–O10 111°, O9–C8–O10 123°

C5 [C@H]: H14, N6, C7 anticlockwise seen from S2

| atom | x (Å) | y (Å) | z (Å) |
| --- | --- | --- | --- |
| C1 | 2.04 | -0.20 | 0.69 |
| S2 | 0.47 | -0.18 | 1.51 |
| O3 | 0.58 | 0.71 | 2.63 |
| O4 | 0.04 | -1.54 | 1.71 |
| C5 | -0.74 | 0.60 | 0.38 |
| N6 | -1.96 | 0.79 | 1.13 |
| C7 | -1.01 | -0.25 | -0.85 |
| C8 | -0.02 | -0.03 | -1.96 |
| O9 | 0.86 | 0.79 | -1.97 |
| O10 | -0.24 | -0.88 | -2.98 |
| H11 | 2.00 | -0.89 | -0.15 |
| H12 | 2.29 | 0.80 | 0.37 |
| H13 | 2.73 | -0.56 | 1.45 |
| H14 | -0.32 | 1.56 | 0.11 |
| H15 | -2.32 | -0.11 | 1.44 |
| H16 | -1.77 | 1.34 | 1.96 |
| H17 | -1.05 | -1.31 | -0.60 |
| H18 | -1.99 | 0.02 | -1.23 |
| H19 | 0.40 | -0.66 | -3.66 |

# c1csc([C@H]2C[C@H]2C2CC2)c1

Aromatic bonds: C1:C2, C1:C11, C2:S3, S3:C4, C4:C11

Angles: C2–C1–C11 112°, C1–C2–S3 112°, C2–S3–C4 92°, S3–C4–C5 120°, S3–C4–C11 111°, C5–C4–C11 129°, C4–C5–C6 120°, C4–C5–C7 120°, C6–C5–C7 60°, C5–C6–C7 60°, C5–C7–C6 60°, C5–C7–C8 120°, C6–C7–C8 120°, C7–C8–C9 119°, C7–C8–C10 119°, C9–C8–C10 60°, C8–C9–C10 60°, C8–C10–C9 60°, C1–C11–C4 113°

| atom | x (Å) | y (Å) | z (Å) |
| --- | --- | --- | --- |
| C1 | 0.96 | -3.19 | 0.02 |
| C2 | 0.54 | -3.09 | -1.28 |
| S3 | -0.59 | -1.83 | -1.48 |
| C4 | -0.53 | -1.41 | 0.19 |
| C5 | -1.34 | -0.29 | 0.71 |
| C6 | -0.83 | 0.53 | 1.87 |
| C7 | -0.89 | 1.14 | 0.50 |
| C8 | 0.37 | 1.43 | -0.24 |
| C9 | 0.28 | 1.98 | -1.63 |
| C10 | 0.75 | 2.86 | -0.50 |
| C11 | 0.35 | -2.22 | 0.86 |
| H12 | 1.68 | -3.92 | 0.36 |
| H13 | 0.84 | -3.70 | -2.12 |
| H14 | -2.41 | -0.44 | 0.68 |
| H15 | -1.54 | 0.85 | 2.62 |
| H16 | 0.15 | 0.28 | 2.25 |
| H17 | -1.68 | 1.86 | 0.33 |
| H18 | 1.18 | 0.74 | -0.05 |
| H19 | 1.01 | 1.65 | -2.36 |
| H20 | -0.71 | 2.16 | -2.03 |
| H21 | 0.07 | 3.62 | -0.15 |
| H22 | 1.79 | 3.13 | -0.47 |
| H23 | 0.53 | -2.13 | 1.92 |

# CC#CC/N=C\CCl

Double bond: N5=C6
Triple bond: C2#C3

Angles: C1–C2–C3 179°, C2–C3–C4 179°, C3–C4–N5 113°, C4–N5–C6 118°, N5–C6–C7 127°, C6–C7–Cl8 110°

N5=C6 Z: C4 and C7 on the same side

| atom | x (Å) | y (Å) | z (Å) |
| --- | --- | --- | --- |
| C1 | -1.28 | 0.02 | -2.69 |
| C2 | -0.24 | 0.20 | -1.68 |
| C3 | 0.63 | 0.35 | -0.86 |
| C4 | 1.68 | 0.50 | 0.15 |
| N5 | 1.74 | -0.63 | 1.09 |
| C6 | 0.73 | -0.85 | 1.83 |
| C7 | -0.56 | -0.09 | 1.86 |
| Cl8 | -1.25 | -0.12 | 3.51 |
| H9 | -1.93 | -0.82 | -2.43 |
| H10 | -0.85 | -0.18 | -3.66 |
| H11 | -1.90 | 0.91 | -2.76 |
| H12 | 2.65 | 0.56 | -0.34 |
| H13 | 1.53 | 1.43 | 0.70 |
| H14 | 0.80 | -1.68 | 2.52 |
| H15 | -1.29 | -0.55 | 1.20 |
| H16 | -0.44 | 0.95 | 1.57 |